## Torsional profiles (calculated, isolated molecules, the rest relaxed at each angle, atoms numbered as in the SMILES, hydrogens last, from a machine-learned potential, ±0.4 kJ/mol)

### FC(F)(F)OC1CC1

C2-O5-C6-C7 angle (degrees): relative energy (kJ/mol)
-150: 0.0
-120: 5.0
-90: 0.0
-60: 3.6
-30: 10.9
0: 14.3
30: 10.9
60: 3.6
90: 0.0
120: 5.0
150: 0.0
180: 3.2

### CCc1cnco1

C1-C2-C3-C4 angle (degrees): relative energy (kJ/mol)
-150: 4.0
-120: 0.2
-90: 2.4
-60: 6.2
-30: 2.8
0: 0.0
30: 2.8
60: 6.2
90: 2.4
120: 0.2
150: 4.0
180: 8.7

### FC(F)(F)c1ccc(-c2ccn[nH]2)cc1

C7-C8-C9-C10 angle (degrees): relative energy (kJ/mol)
-150: 0.0
-120: 4.6
-90: 9.9
-60: 4.6
-30: 0.0
0: 1.5
30: 0.0
60: 4.6
90: 9.9
120: 4.6
150: 0.0
180: 1.4

### CC(=S)c1ccc(F)cc1

C1-C2-C4-C5 angle (degrees): relative energy (kJ/mol)
-150: 2.9
-120: 12.3
-90: 20.9
-60: 12.2
-30: 2.9
0: 0.0
30: 2.9
60: 12.2
90: 20.9
120: 12.3
150: 2.9
180: 0.0

### c1cc(-c2ccno2)ccn1

C2-C3-C4-C5 angle (degrees): relative energy (kJ/mol)
-150: 2.1
-120: 10.0
-90: 16.8
-60: 10.2
-30: 2.2
0: 0.0
30: 2.2
60: 10.2
90: 16.8
120: 10.0
150: 2.1
180: 0.0